## Deprotonation enthalpies, calculated (isolated molecules, 298.15 K, from a machine-learned potential, ±3 kJ/mol)

### OCc1c[nH]c2cc(F)ccc12

ion formed: atom, deprotonation enthalpy (kJ/mol)
- OCc1c[n-]c2cc(F)ccc12: N, 1426
- [O-]Cc1c[nH]c2cc(F)ccc12: O, 1550

### CC(=O)Nc1c[nH]c2cc(C#N)ccc12

- CC(=O)Nc1c[n-]c2cc(C#N)ccc12: N, 1377
- CC(=O)[N-]c1c[nH]c2cc(C#N)ccc12: N, 1423
- [CH2-]C(=O)Nc1c[nH]c2cc(C#N)ccc12: C, 1521

### C#Cc1cccc(NC(=O)Nc2cc(F)c(C=O)nc2CC)c1

- C#Cc1cccc(NC(=O)[N-]c2cc(F)c(C=O)nc2CC)c1: N, 1342
- C#Cc1cccc([N-]C(=O)Nc2cc(F)c(C=O)nc2CC)c1: N, 1360
- [C-]#Cc1cccc(NC(=O)Nc2cc(F)c(C=O)nc2CC)c1: C, 1485